Computed isomers (gas phase, 298.15 K)

C14H14O3 (±0.3 kcal/mol)

{"isomer": "C=C/C=C(/CC(=O)O)C(=O)Cc1ccccc1", "enthalpy_above_the_lowest_of_these_kcal_per_mol": 3.8}
{"isomer": "C=C/C=C(\\CC(=O)O)C(=O)Cc1ccccc1", "enthalpy_above_the_lowest_of_these_kcal_per_mol": 0.0}

C14H17NO (±0.7 kcal/mol)

{"isomer": "O=C(NCC1CC1)c1cccc(C2CC2)c1", "enthalpy_above_the_lowest_of_these_kcal_per_mol": 14.5}
{"isomer": "C#CCNC(=O)c1cccc(C(C)(C)C)c1", "enthalpy_above_the_lowest_of_these_kcal_per_mol": 13.8}
{"isomer": "CC(=O)NC/C=C/c1cccc(C2CC2)c1", "enthalpy_above_the_lowest_of_these_kcal_per_mol": 4.9}
{"isomer": "CC(=O)Nc1cccc(/C=C/CC2CC2)c1", "enthalpy_above_the_lowest_of_these_kcal_per_mol": 4.4}
{"isomer": "CC(=O)Nc1cccc(/C=C/C2CCC2)c1", "enthalpy_above_the_lowest_of_these_kcal_per_mol": 1.7}
{"isomer": "CC(=O)N/C=C\\c1cccc(C2CCC2)c1", "enthalpy_above_the_lowest_of_these_kcal_per_mol": 0.0}

C11H15NO2 (±0.2 kcal/mol)

{"isomer": "COCC/C(=N/O)c1ccc(C)cc1", "enthalpy_above_the_lowest_of_these_kcal_per_mol": 2.4}
{"isomer": "COCC/C(=N\\O)c1ccc(C)cc1", "enthalpy_above_the_lowest_of_these_kcal_per_mol": 0.0}